## Calculated electron affinities of radicals (isolated molecules, 298.15 K, ±0.6 kcal/mol)

radical: anion | electron affinity (kcal/mol)
N[C]1C(=O)NC1Cc1ccccc1: N[C-]1C(=O)NC1Cc1ccccc1 | 31.6
CP(C)C(Cl)C[NH]: CP(C)C(Cl)C[NH-] | 31.6
[NH]C1C(=O)NC1Cc1ccccc1: [NH-]C1C(=O)NC1Cc1ccccc1 | 33.2
CCOC(=O)[C](O)C(N)=O: CCOC(=O)[C-](O)C(N)=O | 46.0
[CH2]S(=O)(=O)c1ccc(OC)cn1: [CH2-]S(=O)(=O)c1ccc(OC)cn1 | 52.7
C=NOC(=O)[CH]OC(F)(F)F: C=NOC(=O)[CH-]OC(F)(F)F | 53.1
[NH]C(=O)N1CCC(Cc2ccccc2)CC1: [NH-]C(=O)N1CCC(Cc2ccccc2)CC1 | 61.1
CC(C)N(C(=O)[N]c1ccccc1)c1ccc2ccncc2c1: CC(C)N(C(=O)[N-]c1ccccc1)c1ccc2ccncc2c1 | 65.5
CCOC(=O)C([O])C(N)=O: CCOC(=O)C([O-])C(N)=O | 69.0
O=C(O)[CH]C(O)=CC(=O)CC(F)(F)F: O=C(O)[CH-]C(O)=CC(=O)CC(F)(F)F | 72.2
CCOC(=O)C(O)C([NH])=O: CCOC(=O)C(O)C([NH-])=O | 81.4
[O]C(=CC(=O)CC(F)(F)F)CC(=O)O: O=C(O)CC([O-])=CC(=O)CC(F)(F)F | 90.4